## Geometry (calculated, gas phase, Å, at the energy minimum)

26
C11H14O
C -0.4696 -0.8926 3.0067
H 3.0146 0.0398 -1.7298
C 0.5718 0.2290 -2.6115
C -0.0080 0.9717 -0.2830
H -1.9630 1.7955 0.0248
C -0.1870 0.1088 2.0835
C -0.6323 -1.4155 0.2842
C 0.9517 0.5306 -1.3664
H -0.6825 -1.6258 -0.7762
H -0.5484 2.4472 -2.3068
H 0.0976 1.0949 2.4283
H 0.4678 1.7967 0.2560
C 2.3838 0.4285 -0.9336
C -1.3369 1.5018 -0.8158
H -1.0569 -2.9395 3.2833
H -0.4002 -0.6836 4.0650
O -1.1831 2.6574 -1.6169
H 1.2956 -0.1009 -3.3439
H -0.4596 0.2831 -2.9336
H -1.2018 -3.4010 0.8555
H 2.7617 1.4085 -0.6366
H 2.4722 -0.2263 -0.0653
H -1.8665 0.7088 -1.3546
C -0.2644 -0.1401 0.7140
C -0.8376 -2.1593 2.5685
C -0.9190 -2.4176 1.2041

Structure: C=C(C)[C@@H](CO)c1ccccc1

35
C17H18
H -1.0198 -2.4748 3.6946
C 2.3699 1.7725 -0.2335
C -1.2024 0.7946 -3.8841
H -1.1250 1.1931 -4.8856
H -0.2407 0.9536 2.4880
C -1.4160 1.6469 -2.8066
C 0.7453 0.2507 0.7175
H 3.1013 1.9944 -0.9980
H 1.7673 -2.9216 1.7326
C 1.1597 2.4019 1.7458
C 1.6918 0.5575 -0.2569
C -1.1981 -1.0838 -2.3759
H 0.9513 3.1152 2.5311
C 2.1055 2.6983 0.7685
H -1.9999 -1.7389 0.1126
C 0.4864 1.1862 1.7197
H 1.3096 -2.6779 3.4239
C -1.4487 -0.7968 0.1085
H -1.5004 2.7125 -2.9678
C 1.3508 -2.2062 2.4446
H -1.6680 1.8016 -0.6806
H 1.8902 -0.1556 -1.0472
H -0.9343 -1.2459 -4.4980
C -0.0349 -1.0484 0.6610
H -1.1161 -2.1514 -2.2108
H -2.0818 -1.6523 2.4315
H -1.9742 -0.1036 0.7681
C -1.0967 -1.9671 2.7426
C -0.0093 -1.7546 1.9981
H 2.0416 -1.3633 2.4911
H 0.4815 -1.6987 -0.0546
C -1.0950 -0.5751 -3.6656
H 2.6324 3.6417 0.7904
C -1.4075 -0.2375 -1.2865
C -1.5160 1.1328 -1.5181

Structure: C=C(C)[C@@H](Cc1ccccc1)c1ccccc1

24
C10H13N
C -0.6556 -0.3608 1.5157
H 3.0311 1.3381 -0.3283
C -1.6658 0.4126 -0.5215
H -0.0385 -1.2953 -1.6414
C 2.1971 0.7474 0.0440
H -3.4269 1.6155 -0.3072
C -0.6589 -0.3052 0.1237
C -1.6438 0.2918 2.2480
C -2.6431 1.0059 1.5980
H 0.3480 -2.7504 0.2771
H -1.6710 0.4624 -1.6032
C 0.4260 -0.9598 -0.7067
C -2.6521 1.0646 0.2076
H 2.5661 0.0286 0.7747
C 1.4995 0.0421 -1.0795
H 0.1257 -0.9120 2.0191
C 1.7913 0.2646 -2.3626
H -3.4100 1.5101 2.1686
H 1.5058 1.4109 0.5651
H 1.7322 -2.5141 -0.5517
H 1.2696 -0.2546 -3.1558
H -1.6304 0.2428 3.3280
H 2.5569 0.9729 -2.6484
N 1.0468 -2.0582 0.0367

Structure: C=C(C)[C@@H](N)c1ccccc1

26
C11H14O
H 0.9697 1.0467 -3.3294
C -1.8591 0.6449 0.1358
C 0.7994 0.2392 -1.3872
H 0.4478 -0.6851 2.2174
H 2.5849 0.5197 -0.2467
H -2.9288 1.7927 3.1388
C -1.2039 0.5530 2.8280
O 1.0382 -1.6047 0.1651
C 0.1064 -0.7705 -0.4973
C -0.4153 -0.1209 1.8990
C 1.8101 1.1215 -0.7227
C 1.7519 -2.4298 -0.7302
C -0.7396 -0.0781 0.5468
H -3.5144 1.8673 0.7318
H -0.9438 0.5152 3.8766
H -0.2253 -0.3513 -3.1321
H -2.1088 0.6872 -0.9168
C -2.6472 1.3135 1.0628
H 1.3423 1.7159 0.0634
H 2.3804 -1.8449 -1.4064
C -2.3190 1.2709 2.4149
H 2.3767 -3.0823 -0.1277
C 0.5008 0.3152 -2.6851
H 2.2751 1.7921 -1.4417
H -0.5460 -1.3906 -1.1260
H 1.0677 -3.0369 -1.3312

Structure: C=C(C)[C@@H](OC)c1ccccc1

23
C10H12S
H 1.4717 -0.9281 1.3725
C 2.5523 -1.0183 -0.4771
H -0.9955 -1.8412 0.1452
C 2.6665 -0.5336 -1.7745
H -3.8015 0.1239 0.2023
C 1.7725 0.4303 -2.2285
C 0.6517 0.4228 -0.0828
C 1.5508 -0.5443 0.3644
C -1.7385 0.1046 0.6397
H -1.1848 -1.5609 1.8693
C 0.7740 0.9038 -1.3864
H 0.0783 1.6530 -1.7421
H -1.1274 1.4392 2.9896
C -1.6319 -1.3679 0.8937
C -2.8879 0.6939 0.2996
H 3.2444 -1.7655 -0.1152
H -2.6138 -1.8342 0.8597
H -0.7177 1.9522 0.4388
H -2.9405 1.7578 0.1106
H 1.8542 0.8161 -3.2347
H 3.4481 -0.8999 -2.4247
C -0.4873 0.9403 0.7679
S 0.0622 1.0560 2.5129

Structure: C=C(C)[C@@H](S)c1ccccc1

25
C10H14Si
C -1.7176 1.7658 -0.8592
H 1.6111 0.4321 3.6856
H -0.5627 -3.0859 0.7903
H -0.8945 2.2383 -0.3212
C 2.6881 0.6814 1.8454
H -2.5811 1.7701 -0.1912
H -1.1132 -1.0559 -2.8020
H 0.2821 -2.6204 -1.4106
H -0.4865 -0.2463 2.5832
C 2.6164 0.6027 0.4586
H 3.4828 0.8411 -0.1424
C -1.3594 0.3583 -1.2392
H -1.7781 -0.4621 0.6680
H 1.3810 0.1619 -1.2412
H -1.6404 0.6349 -3.3073
C 1.4334 0.2181 -0.1614
H -2.0835 -2.8979 -1.0658
C -0.9802 -0.5372 -0.0809
C 1.5675 0.3718 2.6071
Si -0.8339 -2.3761 -0.4751
H -1.9537 2.3669 -1.7345
C 0.3005 -0.0896 0.5943
C 0.3844 -0.0101 1.9846
C -1.3697 -0.0459 -2.5117
H 3.6072 0.9839 2.3266

Structure: C=C(C)[C@@H]([SiH3])c1ccccc1